Geometry (calculated, isolated molecules, Å, at the energy minimum):

CC(CCO)CCO, C6H14O2:

Rotational constants (GHz): 2.018, 1.826, 1.102

22
CC(CCO)CCO
O -0.27 -1.78 -1.66
C 0.35 2.25 -0.11
H 1.33 0.46 -1.81
C 0.04 0.76 -0.11
H 1.24 2.45 0.48
C 1.17 0.01 -0.82
H 2.10 0.16 -0.26
C -1.54 -0.52 1.47
H -1.73 -0.70 2.53
H 0.59 -0.37 1.67
C -0.23 0.25 1.32
C 0.96 -1.48 -0.99
O -1.53 -1.80 0.87
H -0.48 2.82 0.33
H 1.80 -1.92 -1.53
H -2.36 0.09 1.08
H 0.52 2.63 -1.12
H -0.26 -1.35 -2.52
H 0.87 -1.97 -0.03
H -0.88 0.61 -0.70
H -0.29 1.11 1.99
H -1.40 -1.71 -0.08

C[C@@H](CCO)CN(C)C, C7H17NO:

Rotational constants (GHz): 1.720, 1.308, 0.910

26
C[C@@H](CCO)CN(C)C
C -0.58 0.68 -0.85
O 2.24 -0.94 -0.61
H 0.35 1.36 0.95
H -1.22 -0.15 -1.17
C -0.86 -1.75 1.03
H 1.61 -0.96 0.14
H 0.77 -1.48 -1.97
H 0.91 -1.49 2.93
H -0.75 2.84 -0.82
H 2.17 -0.60 -2.59
H -0.45 -2.67 1.43
C 1.47 -0.66 -1.75
H 1.29 0.21 2.65
C 0.52 -0.55 2.56
C -0.37 0.59 0.66
H -2.29 2.01 -0.61
H 0.42 0.93 -2.71
H -1.32 0.83 1.17
H -1.54 2.08 -2.20
H 1.38 1.44 -1.33
H -0.34 -0.25 3.19
H -1.78 -1.50 1.58
C 0.70 0.66 -1.68
N 0.13 -0.69 1.16
C -1.34 1.98 -1.14
H -1.11 -1.91 -0.01

C[C@@H](CCc1ccccc1)CC(=O)O, C12H16O2:

Rotational constants (GHz): 1.146, 0.394, 0.336

30
C[C@@H](CCc1ccccc1)CC(=O)O
C -0.24 -1.82 -0.13
H -0.31 -2.70 0.51
C 2.52 1.40 1.29
C -2.40 -0.80 -0.93
H -2.25 -1.31 -1.88
H 1.48 0.94 -2.61
H 0.37 -0.41 -2.45
O 1.54 1.48 1.99
H 1.91 -1.78 -0.06
C -3.72 0.66 0.46
O 3.74 1.78 1.71
H 2.11 -0.69 -2.36
H 2.76 1.77 -0.75
H -0.93 -0.37 2.08
H -4.25 0.11 -1.55
H -4.59 1.28 0.61
C -3.53 0.00 -0.75
C -1.66 -0.29 1.29
H 1.13 -0.90 1.25
C 1.08 -1.10 0.18
C 1.31 -0.00 -2.09
H 0.44 0.87 -0.33
H 3.42 0.24 -0.23
H 3.62 2.12 2.61
H -0.24 -2.18 -1.16
C 1.27 0.21 -0.58
C -1.46 -0.95 0.08
H -2.92 1.02 2.42
C -2.78 0.51 1.48
C 2.56 0.90 -0.13

C[C@@H](CCc1ccccc1)CC(C)(C)C, C15H24:

Rotational constants (GHz): 0.884, 0.349, 0.311

39
C[C@@H](CCc1ccccc1)CC(C)(C)C
H -3.66 2.60 -0.83
C -2.42 1.13 1.11
H 0.57 -0.76 -1.94
H 1.50 -2.89 0.04
H 4.26 1.92 1.93
H -2.72 -0.94 -0.74
C -1.83 -0.32 -0.87
H 3.21 0.09 3.22
C 3.16 0.09 2.14
H -0.82 2.08 -1.80
H -1.24 3.07 -0.40
C 2.51 -0.94 1.48
H -0.13 -2.36 -1.78
H -0.09 -0.25 0.40
C 2.43 -0.97 0.09
C 3.68 1.11 0.03
H 4.14 1.90 -0.54
H -3.25 0.46 1.36
C 1.68 -2.05 -0.64
C 0.35 -1.55 -1.22
H -4.26 0.93 -0.90
H 2.05 -1.75 2.05
C -1.10 -2.09 0.78
H -0.07 1.75 -0.23
C -2.15 1.10 -0.39
C -3.40 1.58 -1.13
H -1.57 -2.90 0.23
C -1.00 2.05 -0.72
H -2.69 2.13 1.43
H -1.55 0.82 1.68
C 3.02 0.08 -0.63
H 2.97 0.07 -1.71
C 3.75 1.12 1.42
H -3.25 1.57 -2.21
H -0.27 -2.51 1.36
H 2.29 -2.44 -1.45
C -0.63 -1.00 -0.18
H -1.83 -1.70 1.48
H -1.65 -0.27 -1.95